Electron affinities of radicals, calculated (isolated molecules, 298.15 K, ±0.02 eV)

radical	anion	electron affinity (eV)
CC(C)C1CC[N]CC1	CC(C)C1CC[N-]CC1	0.814
C=CC1CC[N]CC1	C=CC1CC[N-]CC1	0.884
CC(=O)C1CC[N]CC1	CC(=O)C1CC[N-]CC1	1.075
CC(=O)[C]1CCNCC1	CC(=O)[C-]1CCNCC1	1.563
[CH2]C(=O)N1CCCCC1	[CH2-]C(=O)N1CCCCC1	1.605
[CH2]C(=O)C1CCNCC1	[CH2-]C(=O)C1CCNCC1	1.882
C=CN1CCC([S])CC1	C=CN1CCC([S-])CC1	2.302